**Bond dissociation enthalpy by substituent (computed, isolated molecules, 298.15 K, ±2 kJ/mol)**

substituent: molecule; product; bond dissociation enthalpy (kJ/mol)
carbamoyl: NCC(=O)Nc1cccc(C(N)=O)c1; NCC(=O)Nc1[c]c(C(N)=O)ccc1 + [H]; 462
dimethylamino: CN(C)c1cccc(NC(=O)CN)c1; CN(C)c1[c]c(NC(=O)CN)ccc1 + [H]; 467
tert-butyl: CC(C)(C)c1cccc(NC(=O)CN)c1; CC(C)(C)c1[c]c(NC(=O)CN)ccc1 + [H]; 468
methylthio: CSc1cccc(NC(=O)CN)c1; CSc1[c]c(NC(=O)CN)ccc1 + [H]; 470
acetyl: CC(=O)c1cccc(NC(=O)CN)c1; CC(=O)c1[c]c(NC(=O)CN)ccc1 + [H]; 470
cyclopropyl: NCC(=O)Nc1cccc(C2CC2)c1; NCC(=O)Nc1[c]c(C2CC2)ccc1 + [H]; 472
aminomethyl: NCC(=O)Nc1cccc(CN)c1; NCC(=O)Nc1[c]c(CN)ccc1 + [H]; 472
vinyl: C=Cc1cccc(NC(=O)CN)c1; C=Cc1[c]c(NC(=O)CN)ccc1 + [H]; 472
phenyl: NCC(=O)Nc1cccc(-c2ccccc2)c1; NCC(=O)Nc1[c]c(-c2ccccc2)ccc1 + [H]; 472
methoxy: COc1cccc(NC(=O)CN)c1; COc1[c]c(NC(=O)CN)ccc1 + [H]; 472
isopropyl: CC(C)c1cccc(NC(=O)CN)c1; CC(C)c1[c]c(NC(=O)CN)ccc1 + [H]; 473
H: NCC(=O)Nc1ccccc1; NCC(=O)Nc1[c]cccc1 + [H]; 473
methyl: Cc1cccc(NC(=O)CN)c1; Cc1[c]c(NC(=O)CN)ccc1 + [H]; 474
ethyl: CCc1cccc(NC(=O)CN)c1; CCc1[c]c(NC(=O)CN)ccc1 + [H]; 474
mercapto: NCC(=O)Nc1cccc(S)c1; NCC(=O)Nc1[c]c(S)ccc1 + [H]; 474
acetamido: CC(=O)Nc1cccc(NC(=O)CN)c1; CC(=O)Nc1[c]c(NC(=O)CN)ccc1 + [H]; 475
hydroxymethyl: NCC(=O)Nc1cccc(CO)c1; NCC(=O)Nc1[c]c(CO)ccc1 + [H]; 475
benzyl: NCC(=O)Nc1cccc(Cc2ccccc2)c1; NCC(=O)Nc1[c]c(Cc2ccccc2)ccc1 + [H]; 475
acetoxy: CC(=O)Oc1cccc(NC(=O)CN)c1; CC(=O)Oc1[c]c(NC(=O)CN)ccc1 + [H]; 476
hydroxy: NCC(=O)Nc1cccc(O)c1; NCC(=O)Nc1[c]c(O)ccc1 + [H]; 476
amino: NCC(=O)Nc1cccc(N)c1; NCC(=O)Nc1[c]c(N)ccc1 + [H]; 477
formyl: NCC(=O)Nc1cccc(C=O)c1; NCC(=O)Nc1[c]c(C=O)ccc1 + [H]; 478
methylsulfonyl: CS(=O)(=O)c1cccc(NC(=O)CN)c1; CS(=O)(=O)c1[c]c(NC(=O)CN)ccc1 + [H]; 479
methoxycarbonyl: COC(=O)c1cccc(NC(=O)CN)c1; COC(=O)c1[c]c(NC(=O)CN)ccc1 + [H]; 479
ethynyl: C#Cc1cccc(NC(=O)CN)c1; C#Cc1[c]c(NC(=O)CN)ccc1 + [H]; 479
bromo: NCC(=O)Nc1cccc(Br)c1; NCC(=O)Nc1[c]c(Br)ccc1 + [H]; 479
carboxy: NCC(=O)Nc1cccc(C(=O)O)c1; NCC(=O)Nc1[c]c(C(=O)O)ccc1 + [H]; 480
trifluoromethyl: NCC(=O)Nc1cccc(C(F)(F)F)c1; NCC(=O)Nc1[c]c(C(F)(F)F)ccc1 + [H]; 480
chloro: NCC(=O)Nc1cccc(Cl)c1; NCC(=O)Nc1[c]c(Cl)ccc1 + [H]; 481
cyano: N#Cc1cccc(NC(=O)CN)c1; N#Cc1[c]c(NC(=O)CN)ccc1 + [H]; 481
fluoro: NCC(=O)Nc1cccc(F)c1; NCC(=O)Nc1[c]c(F)ccc1 + [H]; 485
nitro: NCC(=O)Nc1cccc([N+](=O)[O-])c1; NCC(=O)Nc1[c]c([N+](=O)[O-])ccc1 + [H]; 486

bromo: CC(C)CCCCBr; CC(C)CC[CH]CBr + [H]; 401
methylthio: CSCCCCC(C)C; CSC[CH]CCC(C)C + [H]; 408
methylsulfonyl: CC(C)CCCCS(C)(=O)=O; CC(C)CC[CH]CS(C)(=O)=O + [H]; 409
mercapto: CC(C)CCCCS; CC(C)CC[CH]CS + [H]; 409
chloro: CC(C)CCCCCl; CC(C)CC[CH]CCl + [H]; 410
benzyl: CC(C)CCCCCc1ccccc1; CC(C)CC[CH]CCc1ccccc1 + [H]; 410
dimethylamino: CC(C)CCCCN(C)C; CC(C)CC[CH]CN(C)C + [H]; 410
acetamido: CC(=O)NCCCCC(C)C; CC(=O)NC[CH]CCC(C)C + [H]; 411
ethyl: CCCCCCC(C)C; CCC[CH]CCC(C)C + [H]; 411
isopropyl: CC(C)CCCCC(C)C; CC(C)C[CH]CCC(C)C + [H]; 412
tert-butyl: CC(C)CCCCC(C)(C)C; CC(C)CC[CH]CC(C)(C)C + [H]; 412
H: CCCCC(C)C; C[CH]CCC(C)C + [H]; 413
phenyl: CC(C)CCCCc1ccccc1; CC(C)CC[CH]Cc1ccccc1 + [H]; 414
methyl: CCCCCC(C)C; CC[CH]CCC(C)C + [H]; 414
aminomethyl: CC(C)CCCCCN; CC(C)CC[CH]CCN + [H]; 414
hydroxymethyl: CC(C)CCCCCO; CC(C)CC[CH]CCO + [H]; 414
acetyl: CC(=O)CCCCC(C)C; CC(=O)C[CH]CCC(C)C + [H]; 415
formyl: CC(C)CCCCC=O; CC(C)CC[CH]CC=O + [H]; 415
methoxycarbonyl: COC(=O)CCCCC(C)C; COC(=O)C[CH]CCC(C)C + [H]; 415
vinyl: C=CCCCCC(C)C; C=CC[CH]CCC(C)C + [H]; 415
amino: CC(C)CCCCN; CC(C)CC[CH]CN + [H]; 415
nitro: CC(C)CCCC[N+](=O)[O-]; CC(C)CC[CH]C[N+](=O)[O-] + [H]; 416
cyclopropyl: CC(C)CCCCC1CC1; CC(C)CC[CH]CC1CC1 + [H]; 416
hydroxy: CC(C)CCCCO; CC(C)CC[CH]CO + [H]; 416
carbamoyl: CC(C)CCCCC(N)=O; CC(C)CC[CH]CC(N)=O + [H]; 416
carboxy: CC(C)CCCCC(=O)O; CC(C)CC[CH]CC(=O)O + [H]; 417
trifluoromethyl: CC(C)CCCCC(F)(F)F; CC(C)CC[CH]CC(F)(F)F + [H]; 417
fluoro: CC(C)CCCCF; CC(C)CC[CH]CF + [H]; 418
acetoxy: CC(=O)OCCCCC(C)C; CC(=O)OC[CH]CCC(C)C + [H]; 418
ethynyl: C#CCCCCC(C)C; C#CC[CH]CCC(C)C + [H]; 418
methoxy: COCCCCC(C)C; COC[CH]CCC(C)C + [H]; 418
cyano: CC(C)CCCCC#N; CC(C)CC[CH]CC#N + [H]; 419

hydroxy: O=C(CO)Cc1ccccc1; O=C([CH]c1ccccc1)CO + [H]; 347
fluoro: O=C(CF)Cc1ccccc1; O=C([CH]c1ccccc1)CF + [H]; 347
acetamido: CC(=O)NCC(=O)Cc1ccccc1; CC(=O)NCC(=O)[CH]c1ccccc1 + [H]; 348
hydroperoxy: O=C(COO)Cc1ccccc1; O=C([CH]c1ccccc1)COO + [H]; 348
nitro: O=C(Cc1ccccc1)C[N+](=O)[O-]; O=C([CH]c1ccccc1)C[N+](=O)[O-] + [H]; 349
carbamoyl: NC(=O)CC(=O)Cc1ccccc1; NC(=O)CC(=O)[CH]c1ccccc1 + [H]; 349
trifluoromethyl: O=C(Cc1ccccc1)CC(F)(F)F; O=C([CH]c1ccccc1)CC(F)(F)F + [H]; 350
methoxy: COCC(=O)Cc1ccccc1; COCC(=O)[CH]c1ccccc1 + [H]; 350
azido: [N-]=[N+]=NCC(=O)Cc1ccccc1; [N-]=[N+]=NCC(=O)[CH]c1ccccc1 + [H]; 350
methylthio: CSCC(=O)Cc1ccccc1; CSCC(=O)[CH]c1ccccc1 + [H]; 350
amino: NCC(=O)Cc1ccccc1; NCC(=O)[CH]c1ccccc1 + [H]; 351
hydroxymethyl: O=C(CCO)Cc1ccccc1; O=C([CH]c1ccccc1)CCO + [H]; 351
H: CC(=O)Cc1ccccc1; CC(=O)[CH]c1ccccc1 + [H]; 351
mercapto: O=C(CS)Cc1ccccc1; O=C([CH]c1ccccc1)CS + [H]; 351
vinyl: C=CCC(=O)Cc1ccccc1; C=CCC(=O)[CH]c1ccccc1 + [H]; 351
chloro: O=C(CCl)Cc1ccccc1; O=C([CH]c1ccccc1)CCl + [H]; 351
phosphono: O=C(Cc1ccccc1)CP(=O)(O)O; O=C([CH]c1ccccc1)CP(=O)(O)O + [H]; 351
acetyl: CC(=O)CC(=O)Cc1ccccc1; CC(=O)CC(=O)[CH]c1ccccc1 + [H]; 351
bromo: O=C(CBr)Cc1ccccc1; O=C([CH]c1ccccc1)CBr + [H]; 351
cyano: N#CCC(=O)Cc1ccccc1; N#CCC(=O)[CH]c1ccccc1 + [H]; 351
methylsulfonyl: CS(=O)(=O)CC(=O)Cc1ccccc1; CS(=O)(=O)CC(=O)[CH]c1ccccc1 + [H]; 351
ethynyl: C#CCC(=O)Cc1ccccc1; C#CCC(=O)[CH]c1ccccc1 + [H]; 351
dimethoxyphosphoryloxy: COP(=O)(OC)OCC(=O)Cc1ccccc1; COP(=O)(OC)OCC(=O)[CH]c1ccccc1 + [H]; 351
tert-butyl: CC(C)(C)CC(=O)Cc1ccccc1; CC(C)(C)CC(=O)[CH]c1ccccc1 + [H]; 352
nitrosooxy: O=NOCC(=O)Cc1ccccc1; O=NOCC(=O)[CH]c1ccccc1 + [H]; 352
formyl: O=CCC(=O)Cc1ccccc1; O=CCC(=O)[CH]c1ccccc1 + [H]; 352
dimethylamino: CN(C)CC(=O)Cc1ccccc1; CN(C)CC(=O)[CH]c1ccccc1 + [H]; 352
carboxymethyl: O=C(O)CCC(=O)Cc1ccccc1; O=C(O)CCC(=O)[CH]c1ccccc1 + [H]; 353
silyl: O=C(C[SiH3])Cc1ccccc1; O=C([CH]c1ccccc1)C[SiH3] + [H]; 353
isopropyl: CC(C)CC(=O)Cc1ccccc1; CC(C)CC(=O)[CH]c1ccccc1 + [H]; 353
phenyl: O=C(Cc1ccccc1)Cc1ccccc1; O=C([CH]c1ccccc1)Cc1ccccc1 + [H]; 353
methoxycarbonyl: COC(=O)CC(=O)Cc1ccccc1; COC(=O)CC(=O)[CH]c1ccccc1 + [H]; 353
acetoxy: CC(=O)OCC(=O)Cc1ccccc1; CC(=O)OCC(=O)[CH]c1ccccc1 + [H]; 354
carboxy: O=C(O)CC(=O)Cc1ccccc1; O=C(O)CC(=O)[CH]c1ccccc1 + [H]; 354
cyclopropyl: O=C(Cc1ccccc1)CC1CC1; O=C([CH]c1ccccc1)CC1CC1 + [H]; 354
4-aminophenyl: Nc1ccc(CC(=O)Cc2ccccc2)cc1; Nc1ccc(CC(=O)[CH]c2ccccc2)cc1 + [H]; 355
methyl: CCC(=O)Cc1ccccc1; CCC(=O)[CH]c1ccccc1 + [H]; 356
ethyl: CCCC(=O)Cc1ccccc1; CCCC(=O)[CH]c1ccccc1 + [H]; 356
benzyl: O=C(CCc1ccccc1)Cc1ccccc1; O=C([CH]c1ccccc1)CCc1ccccc1 + [H]; 358
aminomethyl: NCCC(=O)Cc1ccccc1; NCCC(=O)[CH]c1ccccc1 + [H]; 360